Reaction energies (computed, gas phase, 298.15 K, from a machine-learned potential, ±2 kJ/mol)

reaction,type,heat of reaction (kJ/mol),Gibbs energy of reaction (kJ/mol)
COCC(=O)OO + ClCl ⇌ COC(Cl)C(=O)OO + Cl,chlorination of a saturated carbon,-117,-115
COCC(=O)OO + ClCl ⇌ O=C(COCCl)OO + Cl,chlorination of a saturated carbon,-132,-130